# Reaction energies (computed, isolated molecules, 298.15 K, ±3 kJ/mol)

reaction	heat of reaction (kJ/mol)	Gibbs energy of reaction (kJ/mol)
CC(=O)NC(C)Cc1ccccc1 + ClCl -> CC(=O)NC(C)C(Cl)c1ccccc1 + Cl	-123	-120
CC(=O)NC(C)Cc1ccccc1 + O[N+](=O)[O-] -> CC(=O)NC(C)Cc1ccccc1[N+](=O)[O-] + O	-124	-116
CC(=O)NC(C)Cc1ccccc1 + O[N+](=O)[O-] -> CC(=O)NC(C)Cc1cccc([N+](=O)[O-])c1 + O	-130	-122
CC(=O)NC(C)Cc1ccccc1 + ClCl -> CC(=O)NC(C)Cc1cccc(Cl)c1 + Cl	-124	-121
C#CC(N)C(=O)OCO + ClCl -> C#CC(N)(Cl)C(=O)OCO + Cl	-121	-117
C#CC(N)C(=O)OCO -> C#CC(N)C(=O)OC=O + [H][H]	65	25
C#CC(N)C(=O)OCO + C -> C#C + CC(N)C(=O)OCO	7	7
C#CC(N)C(=O)OCO + O -> C#CC(N)C(=O)O + OCO	15	10
COC(CN)OC + ClCl -> COC(CN)OCCl + Cl	-133	-130
COC(CN)OC + ClCl -> COC(OC)C(N)Cl + Cl	-141	-138
COC(CN)OC + C -> CCN + COCOC	29	21
COC(CN)OC + C -> CN + COC(C)OC	18	11
Nc1c[nH]c(=O)nc1N + O[N+](=O)[O-] -> Nc1nc(=O)[nH]c([N+](=O)[O-])c1N + O	-120	-111
Nc1c[nH]c(=O)nc1N + ClCl -> Nc1nc(=O)[nH]c(Cl)c1N + Cl	-122	-120
CC(=O)CC(Br)CCCl + ClCl -> CC(=O)CC(Br)CC(Cl)Cl + Cl	-114	-113
CC(=O)CC(Br)CCCl + N -> CC(=O)CC(N)CCCl + Br	17	16
CC(=O)CC(Br)CCCl + Cl -> CC(=O)CC(Cl)CCCl + Br	8	7
CC(=O)CC(Br)CCCl + O -> CC(O)(O)CC(Br)CCCl	-23	27
O=C1NC(=O)C(c2ccncc2)C1S + ClCl -> O=C1NC(=O)C(c2ccnc(Cl)c2)C1S + Cl	-127	-124
O=C1NC(=O)C(c2ccncc2)C1S + O[N+](=O)[O-] -> O=C1NC(=O)C(c2ccncc2[N+](=O)[O-])C1S + O	-115	-106
O=C1NC(=O)C(c2ccncc2)C1S + O[N+](=O)[O-] -> O=C1NC(=O)C(c2ccnc([N+](=O)[O-])c2)C1S + O	-118	-110
O=C1NC(=O)C(c2ccncc2)C1S + ClCl -> O=C1NC(=O)C(c2ccncc2Cl)C1S + Cl	-123	-119
CCN(C(=O)O)C(C)(C)C + CO -> CCN(C(=O)OC)C(C)(C)C + O	-16	-12
CCN(C(=O)O)C(C)(C)C + O -> CCNC(C)(C)C + O=C(O)O	23	14
CCN(C(=O)O)C(C)(C)C + CN -> CCN(C(=O)NC)C(C)(C)C + O	-7	-5
CCN(C(=O)O)C(C)(C)C + C -> CC + CCN(C(=O)O)C(C)C	6	-2
Cc1cccc(S(=O)(=O)NCS)c1 + ClCl -> O=S(=O)(NCS)c1cccc(CCl)c1 + Cl	-108	-105
Cc1cccc(S(=O)(=O)NCS)c1 + ClCl -> Cc1cc(S(=O)(=O)NCS)ccc1Cl + Cl	-121	-118
Cc1cccc(S(=O)(=O)NCS)c1 + ClCl -> Cc1ccc(Cl)c(S(=O)(=O)NCS)c1 + Cl	-109	-107
Cc1cccc(S(=O)(=O)NCS)c1 + O[N+](=O)[O-] -> Cc1cccc(S(=O)(=O)NCS)c1[N+](=O)[O-] + O	-104	-94